Hydrolysis of the C(=O)-O bond with O by substituent (calculated, isolated molecules, 298.15 K, ±0.7 kcal/mol)

substituent	molecule	product	reaction enthalpy (kcal/mol)
H	COC(=O)NCc1ccccc1	CO + O=C(O)NCc1ccccc1	4.2
aminomethyl	NCCOC(=O)NCc1ccccc1	NCCO + O=C(O)NCc1ccccc1	2.5
vinyl	C=CCOC(=O)NCc1ccccc1	C=CCO + O=C(O)NCc1ccccc1	3.5
ethynyl	C#CCOC(=O)NCc1ccccc1	C#CCO + O=C(O)NCc1ccccc1	2.6
nitro	O=C(NCc1ccccc1)OC[N+](=O)[O-]	O=C(O)NCc1ccccc1 + O=[N+]([O-])CO	1.2
acetamido	CC(=O)NCOC(=O)NCc1ccccc1	CC(=O)NCO + O=C(O)NCc1ccccc1	3.5
methoxy	COCOC(=O)NCc1ccccc1	COCO + O=C(O)NCc1ccccc1	1.5
isopropyl	CC(C)COC(=O)NCc1ccccc1	CC(C)CO + O=C(O)NCc1ccccc1	4.4
phenyl	O=C(NCc1ccccc1)OCc1ccccc1	O=C(O)NCc1ccccc1 + OCc1ccccc1	4.3
mercapto	O=C(NCc1ccccc1)OCS	O=C(O)NCc1ccccc1 + OCS	3.1
acetyl	CC(=O)COC(=O)NCc1ccccc1	CC(=O)CO + O=C(O)NCc1ccccc1	0.8
methyl	CCOC(=O)NCc1ccccc1	CCO + O=C(O)NCc1ccccc1	4.2
carbamoyl	NC(=O)COC(=O)NCc1ccccc1	NC(=O)CO + O=C(O)NCc1ccccc1	1.9
carboxy	O=C(O)COC(=O)NCc1ccccc1	O=C(O)CO + O=C(O)NCc1ccccc1	1.8
cyano	N#CCOC(=O)NCc1ccccc1	N#CCO + O=C(O)NCc1ccccc1	2.4
bromo	O=C(NCc1ccccc1)OCBr	O=C(O)NCc1ccccc1 + OCBr	0.9
methylthio	CSCOC(=O)NCc1ccccc1	CSCO + O=C(O)NCc1ccccc1	1.7
trifluoromethyl	O=C(NCc1ccccc1)OCC(F)(F)F	O=C(O)NCc1ccccc1 + OCC(F)(F)F	1.8
dimethylamino	CN(C)COC(=O)NCc1ccccc1	CN(C)CO + O=C(O)NCc1ccccc1	4.3
methylsulfonyl	CS(=O)(=O)COC(=O)NCc1ccccc1	CS(=O)(=O)CO + O=C(O)NCc1ccccc1	0.6
hydroxy	O=C(NCc1ccccc1)OCO	O=C(O)NCc1ccccc1 + OCO	3.8
formyl	O=CCOC(=O)NCc1ccccc1	O=C(O)NCc1ccccc1 + O=CCO	1.2
amino	NCOC(=O)NCc1ccccc1	NCO + O=C(O)NCc1ccccc1	3.3
hydroxymethyl	O=C(NCc1ccccc1)OCCO	O=C(O)NCc1ccccc1 + OCCO	4.1
ethyl	CCCOC(=O)NCc1ccccc1	CCCO + O=C(O)NCc1ccccc1	4.3
fluoro	O=C(NCc1ccccc1)OCF	O=C(O)NCc1ccccc1 + OCF	0.3
chloro	O=C(NCc1ccccc1)OCCl	O=C(O)NCc1ccccc1 + OCCl	0.9
cyclopropyl	O=C(NCc1ccccc1)OCC1CC1	O=C(O)NCc1ccccc1 + OCC1CC1	3.9
tert-butyl	CC(C)(C)COC(=O)NCc1ccccc1	CC(C)(C)CO + O=C(O)NCc1ccccc1	4.2